Calculated conformers (isolated molecules, atoms numbered as in the SMILES, hydrogens last, machine-learned potential, ±0.004 eV)

C#C[C@@H]1CC[C@@H]2SCS[C@H]12

| conformer | shape | ΔE (eV) |
| --- | --- | --- |
| 1 | differs in other angles | 0.000 |
| 2 | differs in other angles | 0.007 |
| 3 | differs in other angles | 0.098 |

C#C[C@@H]1CCC[C@@H](C(=O)Nc2cnsn2)[C@@H]1C(=O)Nc1ncon1

| conformer | shape | ΔE (eV) |
| --- | --- | --- |
| 1 | C6-C7-C8-O9 75°; C7-C8-N10-C11 179°; C8-N10-C11-C12 -7°; C7-C16-C17-O18 -16°; C16-C17-N19-C20 -12°; C2 on C3 axial; C8 on C7 equatorial; C17 on C16 equatorial | 0.000 |
| 2 | C6-C7-C8-O9 71°; C7-C8-N10-C11 -179°; C8-N10-C11-C12 -6°; C7-C16-C17-O18 -12°; C16-C17-N19-C20 180°; C2 on C3 axial; C8 on C7 equatorial; C17 on C16 equatorial | 0.129 |
| 3 | C6-C7-C8-O9 74°; C7-C8-N10-C11 180°; C8-N10-C11-C12 -5°; C7-C16-C17-O18 -12°; C16-C17-N19-C20 179°; C2 on C3 axial; C8 on C7 equatorial; C17 on C16 equatorial | 0.129 |
| 4 | C6-C7-C8-O9 50°; C7-C8-N10-C11 -178°; C8-N10-C11-C12 -11°; C7-C16-C17-O18 -19°; C16-C17-N19-C20 178°; C2 on C3 axial; C8 on C7 equatorial; C17 on C16 equatorial | 0.133 |
| 5 | C6-C7-C8-O9 71°; C7-C8-N10-C11 -179°; C8-N10-C11-C12 -7°; C7-C16-C17-O18 -11°; C16-C17-N19-C20 -179°; C2 on C3 axial; C8 on C7 equatorial; C17 on C16 equatorial | 0.188 |

C#C[C@@H]1CCC[C@@H](C(=O)Nc2cnsn2)[C@H]1C(=O)Nc1ncon1

| conformer | shape | ΔE (eV) |
| --- | --- | --- |
| 1 | C6-C7-C8-O9 -126°; C7-C8-N10-C11 179°; C8-N10-C11-C12 6°; C7-C16-C17-O18 23°; C16-C17-N19-C20 4°; C2 on C3 axial; C8 on C7 equatorial; C17 on C16 axial; hydrogen bond N10-H···O18 2.01 Å | 0.000 |
| 2 | C6-C7-C8-O9 155°; C7-C8-N10-C11 -178°; C8-N10-C11-C12 1°; C7-C16-C17-O18 26°; C16-C17-N19-C20 12°; C2 on C3 axial; C8 on C7 equatorial; C17 on C16 axial | 0.001 |
| 3 | C6-C7-C8-O9 40°; C7-C8-N10-C11 -174°; C8-N10-C11-C12 5°; C7-C16-C17-O18 -56°; C16-C17-N19-C20 -169°; C2 on C3 equatorial; C8 on C7 axial; C17 on C16 equatorial | 0.015 |
| 4 | C6-C7-C8-O9 92°; C7-C8-N10-C11 176°; C8-N10-C11-C12 4°; C7-C16-C17-O18 -96°; C16-C17-N19-C20 -180°; C2 on C3 equatorial; C8 on C7 axial; C17 on C16 equatorial; hydrogen bond N19-H···O9 2.10 Å | 0.054 |
| 5 | C6-C7-C8-O9 -13°; C7-C8-N10-C11 179°; C8-N10-C11-C12 4°; C7-C16-C17-O18 14°; C16-C17-N19-C20 -179°; C2 on C3 axial; C8 on C7 equatorial; C17 on C16 axial | 0.201 |

C#C[C@@H]1CCC[C@H](C(=O)Nc2cnsn2)[C@@H]1C(=O)Nc1ncon1

| conformer | shape | ΔE (eV) |
| --- | --- | --- |
| 1 | C6-C7-C8-O9 178°; C7-C8-N10-C11 -173°; C8-N10-C11-C12 -10°; C7-C16-C17-O18 -118°; C16-C17-N19-C20 14°; C2 on C3 axial; C8 on C7 axial; C17 on C16 equatorial | 0.000 |
| 2 | C6-C7-C8-O9 110°; C7-C8-N10-C11 -180°; C8-N10-C11-C12 4°; C7-C16-C17-O18 -121°; C16-C17-N19-C20 12° | 0.158 |
| 3 | C6-C7-C8-O9 11°; C7-C8-N10-C11 178°; C8-N10-C11-C12 0°; C7-C16-C17-O18 -20°; C16-C17-N19-C20 -7° | 0.188 |
| 4 | C6-C7-C8-O9 -151°; C7-C8-N10-C11 178°; C8-N10-C11-C12 -1°; C7-C16-C17-O18 -31°; C16-C17-N19-C20 174° | 0.220 |